Heats of reaction, computed (gas phase, 298.15 K, ±0.6 to 1.2 kcal/mol)

reaction: heat of reaction (kcal/mol) | ΔG (kcal/mol)
CC(=O)NC1CNC(P(C)C)CC1S(=O)(=O)C(F)(F)c1nnno1 + C ⇌ CC + CP(C)C1CC(S(=O)(=O)C(F)(F)c2nnno2)C(NC=O)CN1: 10.1 | 9.2
CC(=O)NC1CNC1 + O ⇌ CC(=O)O + NC1CNC1: 4.3 | 3.4
CC(=O)NC1CNC1 + C ⇌ CC + O=CNC1CNC1: 8.8 | 9.0
CC(=O)NC1CNCS1 + C ⇌ CC + O=CNC1CNCS1: 9.1 | 8.9
CC(=O)NC1CNCS1 + O ⇌ CC(=O)O + NC1CNCS1: 5.3 | 4.2
CC(=O)NC1CSC1 + OO ⇌ CC(=O)NC1CS(=O)C1 + O: -53.2 | -52.4
CC(=O)NC1CSC1 + C ⇌ CC + O=CNC1CSC1: 8.4 | 7.7
CC(=O)NC1CSCC1Br + C ⇌ CC + O=CNC1CSCC1Br: 9.2 | 9.0
CC(=O)NC1CSCC1Br ⇌ CC(=O)NC1C=CSC1 + Br: 14.9 | 3.9
CC(=O)NC1CSCCC2(N(N)C=O)COCSC12 + ClCl ⇌ NN(C=O)C12CCSCC(NC(=O)CCl)C1SCOC2 + Cl: -27.2 | -25.0
CC(=O)NC1CSCCC2(N(N)C=O)COCSC12 + ClCl ⇌ CC(=O)NC1CSCCC2(N(N)C=O)COC(Cl)SC12 + Cl: -31.3 | -30.6
CC(=O)NC1Cc2c(C(F)F)c[nH]c21 + ClCl ⇌ CC(=O)NC1Cc2c(C(F)(F)Cl)c[nH]c21 + Cl: -30.1 | -29.0
CC(=O)NC1Cc2c(C(F)F)c[nH]c21 + C ⇌ CC(=O)NC1Cc2c(C)c[nH]c21 + FCF: 8.8 | 6.7
CC(=O)NC1NCC2CCCC21 + O ⇌ CC(=O)O + NC1NCC2CCCC21: 4.0 | 3.0
CC(=O)NC1NCC2CCCC21 + ClCl ⇌ CC(=O)NC1NCC2CCC(Cl)C21 + Cl: -32.8 | -32.0
CC(=O)NC1c2scc(OC(F)(F)F)c2CCC1F + ClCl ⇌ CC(=O)NC1(Cl)c2scc(OC(F)(F)F)c2CCC1F + Cl: -26.2 | -25.3
CC(=O)NC1c2scc(OC(F)(F)F)c2CCC1F + O[N+](=O)[O-] ⇌ CC(=O)NC1c2sc([N+](=O)[O-])c(OC(F)(F)F)c2CCC1F + O: -21.5 | -19.7